# Vibrations of N#Cc1ccc(C(=O)C(=O)C(F)(F)F)cc1, C10H4F3NO2 (calculated, gas phase, harmonic)

Frequencies (harmonic, cm-1): 21, 36, 50, 78, 106, 149, 174, 198, 219, 264, 297, 345, 393, 403, 405, 459, 519, 542, 547, 566, 585, 648, 692, 725, 741, 787, 806, 856, 866, 887, 987, 1005, 1038, 1095, 1132, 1202, 1221, 1222, 1244, 1281, 1318, 1341, 1360, 1437, 1542, 1607, 1656, 1733, 1801, 2283, 3207, 3212, 3220, 3231
Zero-point energy: 321 kJ/mol
Entropy at 298.15 K (vibrations below 60 cm^-1 counted as 60): 494.2 J/(mol K)
Rotational constants (GHz): 1.656, 0.229, 0.214